## Computed vibrations (isolated molecules, harmonic)

### c1cc2c(c(/N=N/[C@@H]3CCCCN3)c1)C[C@H]1CCCCCC[C@H]1C2, C21H31N3

Frequencies (harmonic, cm-1): 2, 36, 42, 44, 62, 84, 109, 123, 132, 179, 204, 213, 229, 232, 238, 271, 298, 309, 330, 338, 348, 386, 398, 414, 431, 456, 481, 489, 496, 512, 519, 538, 555, 589, 619, 666, 681, 723, 734, 741, 751, 754, 798, 810, 830, 837, 846, 864, 875, 895, 897, 902, 919, 929, 941, 944, 958, 985, 993, 1009, 1013, 1017, 1034, 1046, 1067, 1070, 1076, 1078, 1100, 1111, 1134, 1134, 1143, 1159, 1169, 1174, 1181, 1188, 1203, 1211, 1218, 1228, 1236, 1249, 1267, 1269, 1273, 1282, 1286, 1305, 1311, 1314, 1325, 1335, 1339, 1347, 1363, 1373, 1374, 1375, 1379, 1386, 1387, 1391, 1391, 1395, 1400, 1411, 1412, 1429, 1472, 1476, 1478, 1487, 1488, 1489, 1490, 1492, 1492, 1494, 1497, 1506, 1507, 1511, 1516, 1574, 1630, 1647, 2994, 3009, 3014, 3015, 3016, 3016, 3018, 3023, 3024, 3028, 3036, 3037, 3049, 3052, 3055, 3057, 3060, 3061, 3064, 3069, 3074, 3075, 3078, 3079, 3086, 3086, 3100, 3166, 3192, 3214, 3531
Zero-point energy: 310.2 kcal/mol
Entropy at 298.15 K (vibrations below 60 cm^-1 counted as 60): 630.1 J/(mol K)
Rotational constants (GHz): 0.489, 0.103, 0.093

### FC(F)(F)[C@@H]1C[C@@H](Br)CO1, C5H6BrF3O

Frequencies (harmonic, cm-1): 37, 74, 107, 149, 244, 303, 321, 379, 416, 526, 559, 582, 677, 708, 770, 839, 918, 962, 970, 973, 1058, 1092, 1150, 1176, 1202, 1222, 1225, 1268, 1282, 1313, 1326, 1353, 1390, 1432, 1490, 1518, 3012, 3069, 3082, 3142, 3152, 3158
Zero-point energy: 70.9 kcal/mol
Entropy at 298.15 K (vibrations below 60 cm^-1 counted as 60): 408.3 J/(mol K)
Rotational constants (GHz): 2.378, 0.442, 0.429

### FC(F)(F)[C@@H]1C[C@H](Br)CO1, C5H6BrF3O

Frequencies (harmonic, cm-1): 41, 67, 137, 212, 229, 250, 270, 380, 421, 459, 532, 583, 680, 707, 787, 827, 931, 951, 975, 1021, 1086, 1102, 1147, 1175, 1206, 1228, 1232, 1278, 1298, 1319, 1341, 1348, 1388, 1431, 1502, 1528, 3044, 3086, 3089, 3124, 3146, 3156
Zero-point energy: 71.1 kcal/mol
Entropy at 298.15 K (vibrations below 60 cm^-1 counted as 60): 408.6 J/(mol K)
Rotational constants (GHz): 2.364, 0.420, 0.397

### F[C@@H]1CC[C@@H]2SCNC[C@@H]2N1, C7H13FN2S

Frequencies (harmonic, cm-1): 46, 110, 170, 183, 266, 284, 331, 370, 410, 415, 465, 478, 544, 577, 668, 698, 723, 731, 826, 851, 887, 890, 915, 944, 988, 1011, 1044, 1058, 1086, 1110, 1134, 1172, 1189, 1218, 1227, 1254, 1275, 1305, 1315, 1338, 1350, 1366, 1377, 1389, 1394, 1403, 1434, 1471, 1483, 1489, 1500, 1511, 1518, 2919, 3028, 3038, 3048, 3048, 3059, 3072, 3075, 3104, 3114, 3121, 3512, 3598
Zero-point energy: 130.0 kcal/mol
Entropy at 298.15 K (vibrations below 60 cm^-1 counted as 60): 406.2 J/(mol K)
Rotational constants (GHz): 1.573, 0.806, 0.714

### F[C@@H]1CC[C@H]2SCNC[C@@H]2N1, C7H13FN2S

Frequencies (harmonic, cm-1): 55, 108, 157, 175, 281, 305, 335, 358, 365, 394, 407, 456, 490, 562, 581, 691, 738, 749, 797, 858, 872, 914, 946, 953, 988, 1007, 1048, 1057, 1110, 1132, 1147, 1175, 1184, 1195, 1228, 1258, 1267, 1302, 1322, 1328, 1346, 1358, 1375, 1385, 1390, 1400, 1434, 1471, 1486, 1490, 1501, 1504, 1508, 2947, 3032, 3044, 3048, 3056, 3057, 3083, 3090, 3107, 3120, 3127, 3521, 3619
Zero-point energy: 129.8 kcal/mol
Entropy at 298.15 K (vibrations below 60 cm^-1 counted as 60): 410.7 J/(mol K)
Rotational constants (GHz): 1.778, 0.708, 0.573

### CS(=O)(=O)COC(=O)[C@@H](O)[N+](=O)[O-], C4H7NO7S

Frequencies (harmonic, cm-1): 39, 47, 71, 81, 105, 148, 194, 208, 246, 256, 278, 323, 344, 353, 429, 439, 460, 500, 545, 593, 678, 701, 741, 792, 826, 899, 923, 960, 982, 1015, 1047, 1177, 1189, 1222, 1272, 1300, 1331, 1354, 1360, 1389, 1395, 1451, 1460, 1464, 1466, 1641, 1831, 3059, 3096, 3158, 3166, 3177, 3180, 3755
Zero-point energy: 85.9 kcal/mol
Entropy at 298.15 K (vibrations below 60 cm^-1 counted as 60): 483.9 J/(mol K)
Rotational constants (GHz): 1.317, 0.512, 0.446